## Conformers (calculated, isolated molecules, atoms numbered as in the SMILES, hydrogens last, machine-learned potential, ±0.1 kcal/mol)

### O=C(CO)[C@@H](O)c1ccc(C(F)(F)F)cc1

conformer: shape | relative energy (kcal/mol)
1: O1-C2-C3-O4 8°; C2-C3-O4-H19 -9°; O1-C2-C5-O6 4°; C2-C5-O6-H21 -8°; C2-C5-C7-C8 -82°; hydrogen bond O4-H···O1 2.07 Å; hydrogen bond O6-H···O1 2.00 Å | 0.00
2: O1-C2-C3-O4 168°; C2-C3-O4-H19 81°; O1-C2-C5-O6 -5°; C2-C5-O6-H21 2°; C2-C5-C7-C8 117°; hydrogen bond O6-H···O1 1.97 Å | 1.87
3: O1-C2-C3-O4 3°; C2-C3-O4-H19 -2°; O1-C2-C5-O6 160°; C2-C5-O6-H21 180°; C2-C5-C7-C8 79°; hydrogen bond O4-H···O1 2.05 Å | 1.92
4: O1-C2-C3-O4 3°; C2-C3-O4-H19 -2°; O1-C2-C5-O6 163°; C2-C5-O6-H21 180°; C2-C5-C7-C8 -96°; hydrogen bond O4-H···O1 2.04 Å | 1.93
5: O1-C2-C3-O4 145°; C2-C3-O4-H19 -81°; O1-C2-C5-O6 -8°; C2-C5-O6-H21 5°; C2-C5-C7-C8 91°; hydrogen bond O6-H···O1 1.98 Å | 2.29

### O=C(COC(F)(F)F)[C@@H](O)C(F)F

1: O1-C2-C3-O4 144°; C2-C3-O4-C5 171°; C3-O4-C5-F6 178°; O1-C2-C9-O10 -10°; C2-C9-O10-H17 15°; hydrogen bond O10-H···O1 2.03 Å | 0.00
2: O1-C2-C3-O4 147°; C2-C3-O4-C5 -84°; C3-O4-C5-F6 176°; O1-C2-C9-O10 -10°; C2-C9-O10-H17 14°; hydrogen bond O10-H···O1 2.03 Å | 0.04
3: O1-C2-C3-O4 10°; C2-C3-O4-C5 93°; C3-O4-C5-F6 -52°; O1-C2-C9-O10 3°; C2-C9-O10-H17 0°; hydrogen bond O10-H···O1 1.99 Å | 0.47
4: O1-C2-C3-O4 13°; C2-C3-O4-C5 -174°; C3-O4-C5-F6 61°; O1-C2-C9-O10 -1°; C2-C9-O10-H17 0°; hydrogen bond O10-H···O1 1.97 Å | 2.23

### O=C(COC(F)(F)F)[C@@H](O)C1CCC1

1: O1-C2-C3-O4 157°; C2-C3-O4-C5 168°; C3-O4-C5-F6 177°; O1-C2-C9-O10 -9°; C2-C9-O10-H18 8°; hydrogen bond O10-H···O1 2.01 Å | 0.00
2: O1-C2-C3-O4 159°; C2-C3-O4-C5 -91°; C3-O4-C5-F6 174°; O1-C2-C9-O10 -8°; C2-C9-O10-H18 6°; hydrogen bond O10-H···O1 2.01 Å | 0.17
3: O1-C2-C3-O4 151°; C2-C3-O4-C5 175°; C3-O4-C5-F6 -60°; O1-C2-C9-O10 -14°; C2-C9-O10-H18 13°; hydrogen bond O10-H···O1 2.03 Å | 1.24
4: O1-C2-C3-O4 9°; C2-C3-O4-C5 93°; C3-O4-C5-F6 -173°; O1-C2-C9-O10 1°; C2-C9-O10-H18 -3°; hydrogen bond O10-H···O1 2.00 Å | 1.66
5: O1-C2-C3-O4 145°; C2-C3-O4-C5 -179°; C3-O4-C5-F6 60°; O1-C2-C9-O10 -19°; C2-C9-O10-H18 20°; hydrogen bond O10-H···O1 2.04 Å | 2.51

### O=C(COC(F)(F)F)[C@@H](O)CF

1: O1-C2-C3-O4 156°; C2-C3-O4-C5 -89°; C3-O4-C5-F6 175°; O1-C2-C9-O10 -2°; C2-C9-O10-H16 5°; hydrogen bond O10-H···O1 2.01 Å | 0.00
2: O1-C2-C3-O4 153°; C2-C3-O4-C5 174°; C3-O4-C5-F6 -62°; O1-C2-C9-O10 -4°; C2-C9-O10-H16 9°; hydrogen bond O10-H···O1 2.02 Å | 0.04
3: O1-C2-C3-O4 148°; C2-C3-O4-C5 170°; C3-O4-C5-F6 58°; O1-C2-C9-O10 -14°; C2-C9-O10-H16 14°; hydrogen bond O10-H···O1 2.03 Å | 1.05
4: O1-C2-C3-O4 8°; C2-C3-O4-C5 94°; C3-O4-C5-F6 -52°; O1-C2-C9-O10 0°; C2-C9-O10-H16 -1°; hydrogen bond O10-H···O1 1.99 Å | 1.23
5: O1-C2-C3-O4 9°; C2-C3-O4-C5 -174°; C3-O4-C5-F6 61°; O1-C2-C9-O10 0°; C2-C9-O10-H16 -1°; hydrogen bond O10-H···O1 1.99 Å | 1.41

### O=C(COC(F)(F)F)[C@@H](O)CO

1: O1-C2-C3-O4 150°; C2-C3-O4-C5 173°; C3-O4-C5-F6 -62°; O1-C2-C9-O10 2°; C2-C9-O10-H16 -6°; hydrogen bond O10-H···O1 2.00 Å | 0.00
2: O1-C2-C3-O4 159°; C2-C3-O4-C5 170°; C3-O4-C5-F6 -62°; O1-C2-C9-O10 -9°; C2-C9-O10-H16 12°; hydrogen bond O10-H···O1 2.03 Å | 1.78
3: O1-C2-C3-O4 160°; C2-C3-O4-C5 -91°; C3-O4-C5-F6 175°; O1-C2-C9-O10 -7°; C2-C9-O10-H16 8°; hydrogen bond O10-H···O1 2.02 Å | 1.89
4: O1-C2-C3-O4 1°; C2-C3-O4-C5 96°; C3-O4-C5-F6 -51°; O1-C2-C9-O10 -126°; C2-C9-O10-H16 85°; hydrogen bond O10-H···O12 2.23 Å; hydrogen bond O12-H···O1 2.30 Å | 2.91
5: O1-C2-C3-O4 -4°; C2-C3-O4-C5 177°; C3-O4-C5-F6 60°; O1-C2-C9-O10 -129°; C2-C9-O10-H16 86°; hydrogen bond O10-H···O12 2.25 Å | 3.09

### O=C(COC(F)(F)F)C(O)O

1: O1-C2-C3-O4 153°; C2-C3-O4-C5 -85°; C3-O4-C5-F6 -65°; O1-C2-C9-O10 111°; C2-C9-O10-H15 177°; hydrogen bond O11-H···O1 2.13 Å | 0.00
2: O1-C2-C3-O4 -152°; C2-C3-O4-C5 -170°; C3-O4-C5-F6 61°; O1-C2-C9-O10 11°; C2-C9-O10-H15 -27°; hydrogen bond O10-H···O1 2.14 Å | 0.03
3: O1-C2-C3-O4 -3°; C2-C3-O4-C5 180°; C3-O4-C5-F6 -59°; O1-C2-C9-O10 4°; C2-C9-O10-H15 -18°; hydrogen bond O10-H···O1 2.08 Å | 0.76
4: O1-C2-C3-O4 -152°; C2-C3-O4-C5 -167°; C3-O4-C5-F6 62°; O1-C2-C9-O10 7°; C2-C9-O10-H15 -9°; hydrogen bond O10-H···O1 2.01 Å | 1.09
5: O1-C2-C3-O4 -5°; C2-C3-O4-C5 177°; C3-O4-C5-F6 179°; O1-C2-C9-O10 1°; C2-C9-O10-H15 -2°; hydrogen bond O10-H···O1 2.00 Å | 1.45